**Vibrations (calculated, gas phase, harmonic)**

CC(C)(C)/C=C\OP(=O)(O)O, C6H13O4P:

Harmonic vibrations (cm^-1): 24, 34, 64, 106, 162, 176, 225, 249, 251, 266, 283, 296, 356, 368, 382, 394, 406, 443, 466, 510, 572, 672, 744, 764, 875, 911, 944, 951, 953, 956, 966, 975, 1050, 1059, 1061, 1066, 1101, 1238, 1250, 1277, 1304, 1336, 1399, 1400, 1414, 1436, 1485, 1494, 1496, 1509, 1512, 1527, 1712, 3026, 3030, 3034, 3101, 3104, 3104, 3110, 3131, 3134, 3167, 3211, 3854, 3856
Zero-point energy: 122.6 kcal/mol
Entropy at 298.15 K (vibrations below 60 cm^-1 counted as 60): 477.5 J/(mol K)
Rotational constants (GHz): 2.086, 0.492, 0.482

CC(C)/C=C\OP(=O)(O)O, C5H11O4P:

Harmonic vibrations (cm^-1): 17, 27, 51, 103, 161, 180, 232, 247, 254, 259, 330, 366, 379, 401, 445, 468, 508, 566, 648, 783, 816, 887, 934, 937, 952, 957, 969, 977, 1050, 1063, 1093, 1140, 1185, 1203, 1265, 1330, 1350, 1356, 1402, 1418, 1432, 1494, 1498, 1509, 1517, 1726, 3029, 3031, 3069, 3101, 3109, 3118, 3120, 3163, 3212, 3855, 3857
Zero-point energy: 105.1 kcal/mol
Entropy at 298.15 K (vibrations below 60 cm^-1 counted as 60): 458.8 J/(mol K)
Rotational constants (GHz): 2.429, 0.530, 0.521

C/C=C\OP(=O)(O)O, C3H7O4P:

Harmonic vibrations (cm^-1): 20, 75, 124, 133, 152, 219, 257, 364, 382, 430, 443, 483, 497, 618, 747, 848, 925, 936, 946, 948, 1037, 1055, 1065, 1107, 1152, 1278, 1361, 1402, 1440, 1498, 1500, 1734, 3044, 3104, 3148, 3187, 3218, 3850, 3861
Zero-point energy: 69.5 kcal/mol
Entropy at 298.15 K (vibrations below 60 cm^-1 counted as 60): 407.0 J/(mol K)
Rotational constants (GHz): 3.626, 1.013, 0.962